Tautomers, computed (isolated molecules, 298.15 K, ±0.5 kcal/mol)

tautomer A,tautomer B,ΔH (A to B) (kcal/mol),ΔG (A to B) (kcal/mol)
C=CCOC(O)=Cc1ccccc1,C=CCOC(=O)Cc1ccccc1,-22.6,-22.2
C=CCOC(O)=Cc1cccs1,C=CCOC(=O)Cc1cccs1,-21.2,-20.8
C=CC(OC=N)=C(O)O,C=CC(OC=N)C(=O)O,-17.0,-17.6
C=CC(OC=N)=C(O)OC,C=CC(OC=N)C(=O)OC,-19.4,-19.9
CC=C(OC=N)C(C)=O,C=CC(OC=N)C(C)=O,3.6,3.9
C=CC(OC=N)C(=C)O,C=CC(OC=N)C(C)=O,-9.9,-11.1
C=CC(OC=N)=C(C)O,C=CC(OC=N)C(C)=O,-6.1,-6.3
C=C(O)C(=CC)OC=N,C=CC(OC=N)C(C)=O,-7.1,-7.6
C#CC(C=C)OCCC=NC(C)=O,C#CC(C=C)OCC=CNC(C)=O,-8.7,-8.2
C#CC(C=C)OCC=CNC(=C)O,C#CC(C=C)OCC=CNC(C)=O,-26.2,-26.1
C#CC(C=C)OCC=CN=C(C)O,C#CC(C=C)OCC=CNC(C)=O,-15.0,-14.5
C#CC(C=C)OCCC=NC(=C)O,C#CC(C=C)OCC=CNC(C)=O,-24.3,-24.7